## Geometry, computed (gas phase, Å, at the energy minimum)

31
C9H17N3O2
H -1.42 1.46 0.06
C -0.69 -0.74 -2.61
H -1.54 -0.16 -2.94
H 2.76 0.05 0.45
N -2.62 0.58 1.33
H -0.41 -1.56 -3.25
C 0.36 0.12 -1.90
H 0.26 -1.81 -1.11
H -0.53 2.38 -3.45
C -0.73 -0.66 0.30
C 1.81 -0.00 -1.51
N 0.02 -0.91 3.20
H 0.38 1.02 2.32
O -2.88 -0.65 1.97
H -1.18 -1.52 0.77
H 2.46 0.72 -2.00
H 1.09 -1.58 0.93
C 1.78 0.25 0.03
H 1.79 0.02 2.65
H 1.62 1.32 0.20
N -0.16 1.47 -1.82
C -1.60 0.53 0.56
H 0.35 1.98 -1.11
C -0.39 -0.94 -1.15
H 0.15 -0.63 4.16
H -3.69 -0.46 2.45
C 0.74 -0.54 0.88
O 0.30 2.14 -3.02
H -0.97 -0.87 3.01
C 0.76 -0.02 2.31
H 2.19 -1.00 -1.72

Structure: NC[C@@H]1CC[C@@]2(NO)C[C@@H]2[C@@H]1/C=N\O

31
C9H17N3O2
C -0.35 0.88 -0.10
H 0.08 0.55 2.69
N 0.88 2.74 0.77
H -1.10 1.66 -0.17
O 2.16 3.17 1.18
C 0.06 -1.42 0.85
O 2.30 -1.70 -2.15
H 0.49 0.91 -2.14
H 2.82 -1.04 -2.61
H 0.79 -2.85 -0.57
H -1.85 -0.47 0.60
H 1.10 -1.12 1.04
N 0.99 -1.53 -2.74
C -0.11 0.30 -1.48
H -1.26 -0.37 -3.25
H 2.00 4.08 1.42
C -0.84 -0.19 0.90
C -1.17 -0.51 -2.18
N -1.78 1.57 2.36
H 1.86 0.98 0.38
H -2.08 -0.72 -1.65
H 0.77 -2.47 -3.06
H -2.01 1.79 3.32
C 0.08 -1.18 -1.68
H -0.22 -2.11 1.65
C -0.02 -2.13 -0.49
C -0.93 0.37 2.31
H -1.38 -0.39 2.95
H -0.96 -2.69 -0.55
C 0.92 1.53 0.37
H -1.27 2.36 2.00

Structure: NC[C@@H]1CC[C@@]2(NO)C[C@H]2[C@@H]1/C=N/O

31
C9H17N3O2
C -0.27 -1.42 1.67
H 0.05 1.73 -2.61
H 3.01 0.77 1.01
H 2.27 -0.51 1.97
C -1.01 -1.36 -1.50
C -1.29 -0.43 -0.35
C 1.01 1.28 -0.72
H -2.33 -0.41 -0.03
H -0.59 -2.25 4.50
C 0.28 0.86 -2.00
H -2.34 1.60 -2.11
H -2.65 0.07 -4.12
H -1.83 -1.93 -1.89
H 0.48 2.10 -0.23
H -0.63 0.63 1.36
N -2.23 0.62 -2.35
O -0.38 -2.49 3.59
H 2.00 1.64 -0.98
H 2.28 1.87 2.84
N 1.53 1.47 2.29
C -0.29 -0.22 0.77
N -0.48 -1.26 2.92
C -1.03 0.13 -1.72
H -0.04 -1.84 -1.55
C 1.12 0.12 0.26
H 1.53 -0.75 -0.27
H -0.06 -2.40 1.27
C 2.06 0.42 1.42
O -1.98 0.67 -3.78
H 0.87 1.08 2.94
H 0.93 0.23 -2.60

Structure: NC[C@@H]1CC[C@@]2(NO)C[C@H]2[C@H]1/C=N/O

45
C14H26N2O2S
H 2.60 0.86 -0.90
C 0.16 -3.83 -0.39
H -2.17 -3.63 -2.15
H -1.68 3.20 -0.32
C -1.39 0.53 0.05
C -1.00 2.70 -1.01
C 1.79 1.83 1.65
C -2.08 -0.81 -0.15
N 3.30 0.82 -0.17
H -2.05 -1.21 -2.24
H -3.35 -2.97 -1.00
H 0.26 -1.18 1.97
N -1.49 1.33 -1.18
H -0.02 -2.46 -2.50
H 2.41 -0.18 2.21
H 0.70 3.82 -0.27
H 3.23 -0.10 0.24
H -0.26 2.41 1.52
H 0.35 -0.90 -1.75
O -3.48 -0.58 -0.29
C 1.59 0.51 2.44
C 0.02 0.52 0.62
C 0.43 2.78 -0.44
O 0.54 -2.48 -0.52
H -3.55 0.17 -0.88
H 3.16 2.82 0.31
H 0.71 0.05 -0.08
H -1.96 -1.39 0.77
C 0.25 -0.10 1.99
H 3.92 1.82 1.52
H 1.62 0.68 3.51
C -0.15 -1.86 -1.59
H 1.86 2.68 2.34
H -1.06 3.21 -1.97
H -0.95 0.88 -1.91
H 1.13 2.39 -1.18
H 0.78 -4.28 0.38
C 0.48 1.97 0.84
H -0.56 0.22 2.66
C -1.64 -1.68 -1.34
C 3.08 1.86 0.82
H -2.01 1.05 0.79
S -1.56 -4.03 0.14
C -2.29 -3.07 -1.22
H 0.30 -4.35 -1.34

Structure: NC[C@@H]1CC[C@@H]2[C@@H]1CCN[C@H]2[C@@H](O)[C@H]1COCSC1

45
C14H26N2O2S
H 1.25 -0.94 -1.40
C 1.34 -0.55 2.64
H 0.63 0.25 2.44
C 1.56 -1.43 1.41
H -0.84 -1.99 -3.07
C -0.59 0.28 -0.04
N 0.40 -1.49 -1.45
C -1.35 0.02 -2.44
C -1.76 0.69 0.85
H 0.40 -0.80 -3.41
H -2.64 0.08 0.60
C -1.88 2.12 -1.07
H -1.55 0.54 -3.38
H 0.33 0.70 0.38
H 2.73 -3.18 0.88
C 2.55 -2.54 1.74
C 0.21 -2.01 0.92
C -0.40 -1.22 -0.25
C -2.00 2.14 0.45
H -0.49 -2.00 1.75
S 2.87 0.23 3.20
C 3.79 -1.32 3.32
H 0.93 -1.16 3.45
H -2.85 1.82 -1.49
C -0.33 -1.11 -2.67
C -1.50 3.47 -1.66
H 2.15 -3.18 2.55
O 3.83 -2.04 2.12
H -1.11 4.27 -3.50
H -2.96 2.53 0.80
H -2.36 3.24 -3.50
C -0.86 1.00 -1.39
H -1.56 0.56 1.92
H 3.33 -1.93 4.11
H -1.38 -1.68 -0.42
H -2.21 4.23 -1.29
H 0.06 1.46 -1.76
H 0.54 -3.30 -0.44
H 4.81 -1.07 3.59
H -0.51 3.74 -1.29
H -2.30 -0.41 -2.11
H -1.21 2.77 0.88
H 2.03 -0.82 0.63
O 0.32 -3.36 0.50
N -1.44 3.40 -3.12

Structure: NC[C@@H]1CC[C@@H]2[C@H]1CCN[C@H]2[C@@H](O)[C@@H]1COCSC1

36
C12H20F3N
C 1.50 0.29 0.68
H 2.26 0.21 -0.10
F -0.37 -4.50 -0.24
H 0.42 0.54 -1.82
H 0.59 1.28 4.32
H 1.13 -1.78 -1.07
H -2.40 0.07 -0.79
H 2.06 1.60 3.73
H 1.84 -0.31 1.53
H -1.27 2.10 0.18
C -0.48 2.04 -0.58
H -0.82 2.64 -1.43
H -0.75 -1.50 -2.83
H -2.41 -1.85 -2.36
C -0.33 0.58 -1.02
F -1.93 -4.26 -1.70
C 0.57 1.94 2.38
H 1.56 2.62 -0.85
H 2.40 2.12 1.33
C -0.78 -3.73 -1.26
C -0.94 -2.29 -0.84
C 0.36 -1.72 -0.29
C 0.19 -0.27 0.14
H -0.56 -0.25 0.94
F 0.12 -3.88 -2.24
C -1.47 -1.44 -2.00
H 0.71 -2.32 0.55
C 0.83 2.60 -0.04
H 0.47 3.01 2.57
H -1.98 0.61 -2.41
H -0.44 1.55 2.24
C -1.63 0.01 -1.57
C 1.39 1.76 1.11
H -1.69 -2.30 -0.04
N 1.16 1.20 3.49
H 0.69 3.63 0.29

Structure: NC[C@@H]1CC[C@@H]2CC[C@@H](C(F)(F)F)C[C@H]2C1